Geometry (computed, isolated molecules, Å, at the energy minimum)

33
C9H19NO4
O 0.3256 -1.7119 -2.6585
H 0.2387 2.2500 1.7884
O -0.6099 -1.5273 0.2914
H 2.1128 -1.4671 -1.6494
C -0.2941 1.2566 0.0002
H -1.0526 4.0724 -0.0786
H 0.1790 -0.7753 -2.8180
H 1.0995 -2.8378 -1.1655
C -2.8881 -2.1352 0.3836
N -0.6089 2.3989 -0.8479
H 0.1915 -0.0975 2.3127
H -3.7713 -2.3946 -0.1985
H -1.5103 -2.6529 -1.1963
O 0.2015 0.2949 -0.9178
H -1.2042 0.8714 0.4751
C -1.7361 -1.8145 -0.5369
H -1.1939 2.0451 -1.5987
H -1.9638 -0.9513 -1.1656
C 1.0729 0.2733 1.7877
H -3.1260 -1.2802 1.0143
C 1.9610 2.2833 0.5087
C 0.7308 1.5852 1.0753
C 1.5385 -0.7820 0.7899
C 1.0842 -1.7931 -1.4720
C 0.5157 -0.9601 -0.3236
H 2.7122 2.4094 1.2886
H 1.6838 -1.7438 1.2812
H 2.4872 -0.4856 0.3424
H 2.4039 1.7118 -0.3054
H -2.6369 -2.9772 1.0259
O -1.4991 3.2234 -0.0786
H 1.7075 3.2637 0.1123
H 1.8490 0.4480 2.5336
SMILES: CCO[C@]1(CO)CC[C@@H](C)[C@@H](NO)O1